Bonds broken and formed (calculated, gas phase, 298.15 K, bond dissociation enthalpies in kJ/mol, ±2 kJ/mol)

CN(C[N+](=O)[O-])C(=O)CP(C)C + Cl (hydrogen chloride) → CP(C)CC(=O)Cl + CNC[N+](=O)[O-]: ΔH 49.5 kJ/mol
  broken: C-N in CN(C[N+](=O)[O-])C(=O)CP(C)C 395.4, Cl-H in Cl (hydrogen chloride) 431.1
  formed: C-Cl in CP(C)CC(=O)Cl 352.4, N-H in CNC[N+](=O)[O-] 424.6

Cc1ccc2ccc(CO)nc2c1 + ClCl (chlorine) → Cl (hydrogen chloride) + OCc1ccc2ccc(CCl)cc2n1: ΔH -111.8 kJ/mol
  broken: H-C in Cc1ccc2ccc(CO)nc2c1 373.4, Cl-Cl in ClCl (chlorine) 242.0
  formed: H-Cl in Cl (hydrogen chloride) 431.1, C-Cl in OCc1ccc2ccc(CCl)cc2n1 296.1